Bonds broken and formed, calculated (isolated molecules, 298.15 K, bond dissociation enthalpies in kJ/mol, ±3 kJ/mol)

COC(=O)c1cccc(NCC(C)(C)C)c1 + hydrogen, [H][H] → neopentane, CC(C)(C)C + COC(=O)c1cccc(N)c1: ΔH -66 kJ/mol
  broken: C-N in COC(=O)c1cccc(NCC(C)(C)C)c1 312, H-H in hydrogen, [H][H] 435
  formed: C-H in neopentane, CC(C)(C)C 429, N-H in COC(=O)c1cccc(N)c1 384